Relaxed molecules: computed positions (Å); atoms in the order of the SMILES, hydrogens last

C=CC/N=C/C=C/C(C)=O:

Double bonds: C1=C2, N4=C5, C6=C7, C8=O10

atom x y z
C1 3.654 0.237 2.321
C2 3.334 0.046 1.043
C3 2.470 0.985 0.258
N4 1.364 0.257 -0.343
C5 0.190 0.627 -0.021
C6 -0.977 -0.051 -0.568
C7 -2.231 0.316 -0.259
C8 -3.448 -0.342 -0.784
C9 -3.301 -1.509 -1.727
O10 -4.542 0.070 -0.447
H11 4.290 -0.457 2.850
H12 3.290 1.095 2.868
H13 3.695 -0.825 0.510
H14 3.054 1.409 -0.562
H15 2.130 1.807 0.898
H16 0.007 1.457 0.671
H17 -0.774 -0.874 -1.241
H18 -2.418 1.142 0.416
H19 -2.772 -1.205 -2.629
H20 -4.289 -1.874 -1.988
H21 -2.726 -2.308 -1.259

CN(C)[C@@H]1CCC=C1C(F)F:

Double bond: C7=C8

atom x y z
C1 -1.799 0.499 0.200
N2 -0.620 1.084 -0.413
C3 -0.942 1.612 -1.726
C4 0.527 0.174 -0.467
C5 0.285 -1.245 -1.042
C6 0.213 -2.193 0.170
C7 0.847 -1.395 1.274
C8 1.030 -0.124 0.923
C9 1.569 0.964 1.779
F10 1.953 0.491 2.992
F11 2.679 1.505 1.193
H12 -2.556 1.272 0.318
H13 -2.238 -0.313 -0.398
H14 -1.554 0.107 1.186
H15 -1.290 0.838 -2.426
H16 -1.732 2.356 -1.630
H17 -0.064 2.094 -2.152
H18 1.290 0.698 -1.045
H19 -0.606 -1.287 -1.668
H20 1.133 -1.520 -1.666
H21 0.737 -3.131 -0.012
H22 -0.816 -2.453 0.435
H23 1.095 -1.804 2.243
H24 0.859 1.775 1.935

NC[C@@H](F)CF:

atom x y z
N1 0.614 -1.533 0.008
C2 1.035 -0.150 0.202
C3 -0.030 0.792 -0.306
F4 -0.120 0.640 -1.690
C5 -1.386 0.529 0.290
F6 -2.240 1.573 -0.030
H7 1.306 -2.168 0.380
H8 0.543 -1.727 -0.982
H9 1.171 0.029 1.270
H10 1.974 0.108 -0.298
H11 0.254 1.828 -0.120
H12 -1.312 0.472 1.376
H13 -1.808 -0.393 -0.098